Proton affinities (computed, gas phase, 298.15 K, ±2 kJ/mol)

CS(=O)(=O)OCC1CC1

ion formed: atom, proton affinity (kJ/mol)
CS(=O)(=[OH+])OCC1CC1: O, 818
CS(=O)(=O)[OH+]CC1CC1: O, 759

CS(=O)(=O)OCCC#N

CS(=O)(=[OH+])OCCC#N: O, 812
CS(=O)(=O)OCCC#[NH+]: N, 805
CS(=O)(=O)[OH+]CCC#N: O, 720